# Vibrations of NC(=O)OB(O)[C@@H]1C[C@@H]1N, C4H9BN2O3 (calculated, isolated molecules, harmonic)

Frequencies (harmonic, cm-1): 35, 49, 116, 151, 190, 243, 292, 326, 349, 389, 426, 460, 551, 589, 667, 694, 734, 783, 796, 872, 898, 908, 950, 984, 1012, 1042, 1070, 1123, 1146, 1178, 1184, 1237, 1270, 1301, 1364, 1414, 1433, 1441, 1501, 1625, 1659, 1809, 3136, 3144, 3215, 3240, 3500, 3518, 3584, 3626, 3762
Zero-point energy: 400.7 kJ/mol
Entropy at 298.15 K (vibrations below 60 cm^-1 counted as 60): 416.6 J/(mol K)
Rotational constants (GHz): 2.855, 0.750, 0.666